Bond strengths, calculated (isolated molecules, 298.15 K, some bonds left out, machine-learned potential, ±0.5 kcal/mol)

CN=C(C)S(C)(=O)=O

{"bond": "C-S", "radicals_formed": "C[C]=NC + C[S](=O)=O", "bond_dissociation_enthalpy_kcal_per_mol": 65.4}
{"bond": "C-N", "radicals_formed": "methyl radical ([CH3]) + CC(=[N])S(C)(=O)=O", "bond_dissociation_enthalpy_kcal_per_mol": 73.3}
{"bond": "C-H", "radicals_formed": "[CH2]N=C(C)S(C)(=O)=O + hydrogen atom ([H])", "bond_dissociation_enthalpy_kcal_per_mol": 87.8}
{"bond": "C-C", "radicals_formed": "CN=[C]S(C)(=O)=O + methyl radical ([CH3])", "bond_dissociation_enthalpy_kcal_per_mol": 90.2}
{"bond": "C-H", "radicals_formed": "[CH2]C(=NC)S(C)(=O)=O + hydrogen atom ([H])", "bond_dissociation_enthalpy_kcal_per_mol": 93.2}
{"bond": "C-H", "radicals_formed": "[CH2]S(=O)(=O)C(C)=NC + hydrogen atom ([H])", "bond_dissociation_enthalpy_kcal_per_mol": 105.2}

CN=C(C)SC

{"bond": "C-N", "radicals_formed": "methyl radical ([CH3]) + CSC(C)=[N]", "bond_dissociation_enthalpy_kcal_per_mol": 73.2}
{"bond": "C-S", "radicals_formed": "CN=C(C)[S] + methyl radical ([CH3])", "bond_dissociation_enthalpy_kcal_per_mol": 73.9}
{"bond": "C-S", "radicals_formed": "C[C]=NC + C[S]", "bond_dissociation_enthalpy_kcal_per_mol": 74.3}
{"bond": "C-H", "radicals_formed": "[CH2]N=C(C)SC + hydrogen atom ([H])", "bond_dissociation_enthalpy_kcal_per_mol": 86.5}
{"bond": "C-C", "radicals_formed": "CN=[C]SC + methyl radical ([CH3])", "bond_dissociation_enthalpy_kcal_per_mol": 87.0}
{"bond": "C-H", "radicals_formed": "[CH2]C(=NC)SC + hydrogen atom ([H])", "bond_dissociation_enthalpy_kcal_per_mol": 93.8}
{"bond": "C-H", "radicals_formed": "[CH2]SC(C)=NC + hydrogen atom ([H])", "bond_dissociation_enthalpy_kcal_per_mol": 95.1}

CN=C(C)[N+](=O)[O-]

{"bond": "C-N", "radicals_formed": "C[C]=NC + O=[N+][O-]", "bond_dissociation_enthalpy_kcal_per_mol": 56.2}
{"bond": "C-N", "radicals_formed": "methyl radical ([CH3]) + CC(=[N])[N+](=O)[O-]", "bond_dissociation_enthalpy_kcal_per_mol": 79.7}
{"bond": "C-H", "radicals_formed": "[CH2]N=C(C)[N+](=O)[O-] + hydrogen atom ([H])", "bond_dissociation_enthalpy_kcal_per_mol": 87.5}
{"bond": "C-H", "radicals_formed": "[CH2]C(=NC)[N+](=O)[O-] + hydrogen atom ([H])", "bond_dissociation_enthalpy_kcal_per_mol": 93.0}
{"bond": "C-C", "radicals_formed": "CN=[C][N+](=O)[O-] + methyl radical ([CH3])", "bond_dissociation_enthalpy_kcal_per_mol": 95.2}

CN=C(C)c1ccco1

{"bond": "C-N", "radicals_formed": "methyl radical ([CH3]) + CC(=[N])c1ccco1", "bond_dissociation_enthalpy_kcal_per_mol": 74.0}
{"bond": "C-H", "radicals_formed": "[CH2]N=C(C)c1ccco1 + hydrogen atom ([H])", "bond_dissociation_enthalpy_kcal_per_mol": 80.6}
{"bond": "C-C", "radicals_formed": "CN=[C]c1ccco1 + methyl radical ([CH3])", "bond_dissociation_enthalpy_kcal_per_mol": 88.5}
{"bond": "C-H", "radicals_formed": "[CH2]C(=NC)c1ccco1 + hydrogen atom ([H])", "bond_dissociation_enthalpy_kcal_per_mol": 91.5}
{"bond": "C-C", "radicals_formed": "C[C]=NC + [c]1ccco1", "bond_dissociation_enthalpy_kcal_per_mol": 109.7}
{"bond": "C-H", "radicals_formed": "CN=C(C)c1[c]cco1 + hydrogen atom ([H])", "bond_dissociation_enthalpy_kcal_per_mol": 118.4}
{"bond": "C-H", "radicals_formed": "CN=C(C)c1cc[c]o1 + hydrogen atom ([H])", "bond_dissociation_enthalpy_kcal_per_mol": 119.6}
{"bond": "C-H", "radicals_formed": "CN=C(C)c1c[c]co1 + hydrogen atom ([H])", "bond_dissociation_enthalpy_kcal_per_mol": 119.7}

CN=C(C)c1cccs1

{"bond": "C-N", "radicals_formed": "methyl radical ([CH3]) + CC(=[N])c1cccs1", "bond_dissociation_enthalpy_kcal_per_mol": 74.2}
{"bond": "C-H", "radicals_formed": "[CH2]N=C(C)c1cccs1 + hydrogen atom ([H])", "bond_dissociation_enthalpy_kcal_per_mol": 81.5}
{"bond": "C-C", "radicals_formed": "CN=[C]c1cccs1 + methyl radical ([CH3])", "bond_dissociation_enthalpy_kcal_per_mol": 86.9}
{"bond": "C-H", "radicals_formed": "[CH2]C(=NC)c1cccs1 + hydrogen atom ([H])", "bond_dissociation_enthalpy_kcal_per_mol": 92.5}
{"bond": "C-C", "radicals_formed": "C[C]=NC + [c]1cccs1", "bond_dissociation_enthalpy_kcal_per_mol": 107.2}
{"bond": "C-H", "radicals_formed": "CN=C(C)c1[c]ccs1 + hydrogen atom ([H])", "bond_dissociation_enthalpy_kcal_per_mol": 114.3}

CN=C(C=O)CS(C)=O

{"bond": "C-S", "radicals_formed": "[CH2]C(C=O)=NC + C[S]=O", "bond_dissociation_enthalpy_kcal_per_mol": 44.3}
{"bond": "C-S", "radicals_formed": "CN=C(C=O)C[S]=O + methyl radical ([CH3])", "bond_dissociation_enthalpy_kcal_per_mol": 55.5}
{"bond": "C-N", "radicals_formed": "methyl radical ([CH3]) + CS(=O)CC(=[N])C=O", "bond_dissociation_enthalpy_kcal_per_mol": 76.9}
{"bond": "C-C", "radicals_formed": "CN=[C]CS(C)=O + formyl radical ([CH]=O)", "bond_dissociation_enthalpy_kcal_per_mol": 81.3}
{"bond": "C-H", "radicals_formed": "[CH2]N=C(C=O)CS(C)=O + hydrogen atom ([H])", "bond_dissociation_enthalpy_kcal_per_mol": 82.0}
{"bond": "C-C", "radicals_formed": "CN=[C]C=O + [CH2]S(C)=O", "bond_dissociation_enthalpy_kcal_per_mol": 88.9}
{"bond": "C-H", "radicals_formed": "CN=C([C]=O)CS(C)=O + hydrogen atom ([H])", "bond_dissociation_enthalpy_kcal_per_mol": 92.6}
{"bond": "C-H", "radicals_formed": "CN=C([CH]S(C)=O)C=O + hydrogen atom ([H])", "bond_dissociation_enthalpy_kcal_per_mol": 92.8}
{"bond": "C-H", "radicals_formed": "[CH2]S(=O)CC(C=O)=NC + hydrogen atom ([H])", "bond_dissociation_enthalpy_kcal_per_mol": 102.6}

CN=C(CB(O)O)OC

{"bond": "C-O", "radicals_formed": "CN=C([O])CB(O)O + methyl radical ([CH3])", "bond_dissociation_enthalpy_kcal_per_mol": 70.3}
{"bond": "C-N", "radicals_formed": "methyl radical ([CH3]) + COC(=[N])CB(O)O", "bond_dissociation_enthalpy_kcal_per_mol": 79.3}
{"bond": "C-H", "radicals_formed": "CN=C([CH]B(O)O)OC + hydrogen atom ([H])", "bond_dissociation_enthalpy_kcal_per_mol": 88.8}
{"bond": "C-H", "radicals_formed": "[CH2]N=C(CB(O)O)OC + hydrogen atom ([H])", "bond_dissociation_enthalpy_kcal_per_mol": 89.9}
{"bond": "C-C", "radicals_formed": "CN=[C]OC + [CH2]B(O)O", "bond_dissociation_enthalpy_kcal_per_mol": 93.2}
{"bond": "C-O", "radicals_formed": "CN=[C]CB(O)O + methoxy radical (C[O])", "bond_dissociation_enthalpy_kcal_per_mol": 94.0}
{"bond": "C-H", "radicals_formed": "[CH2]OC(CB(O)O)=NC + hydrogen atom ([H])", "bond_dissociation_enthalpy_kcal_per_mol": 98.0}
{"bond": "C-B", "radicals_formed": "[CH2]C(=NC)OC + O[B]O", "bond_dissociation_enthalpy_kcal_per_mol": 100.8}
{"bond": "O-H", "radicals_formed": "CN=C(CB([O])O)OC + hydrogen atom ([H])", "bond_dissociation_enthalpy_kcal_per_mol": 115.9}
{"bond": "B-O", "radicals_formed": "CN=C(C[B]O)OC + hydroxyl radical ([OH])", "bond_dissociation_enthalpy_kcal_per_mol": 150.9}

CN=C(CBr)OC

{"bond": "C-Br", "radicals_formed": "[CH2]C(=NC)OC + bromine atom ([Br])", "bond_dissociation_enthalpy_kcal_per_mol": 61.5}
{"bond": "C-O", "radicals_formed": "CN=C([O])CBr + methyl radical ([CH3])", "bond_dissociation_enthalpy_kcal_per_mol": 71.5}
{"bond": "C-N", "radicals_formed": "methyl radical ([CH3]) + COC(=[N])CBr", "bond_dissociation_enthalpy_kcal_per_mol": 79.9}
{"bond": "C-H", "radicals_formed": "[CH2]N=C(CBr)OC + hydrogen atom ([H])", "bond_dissociation_enthalpy_kcal_per_mol": 88.2}
{"bond": "C-C", "radicals_formed": "CN=[C]OC + [CH2]Br", "bond_dissociation_enthalpy_kcal_per_mol": 91.0}
{"bond": "C-H", "radicals_formed": "CN=C([CH]Br)OC + hydrogen atom ([H])", "bond_dissociation_enthalpy_kcal_per_mol": 92.3}
{"bond": "C-O", "radicals_formed": "CN=[C]CBr + methoxy radical (C[O])", "bond_dissociation_enthalpy_kcal_per_mol": 95.9}
{"bond": "C-H", "radicals_formed": "[CH2]OC(CBr)=NC + hydrogen atom ([H])", "bond_dissociation_enthalpy_kcal_per_mol": 99.1}